Geometry, calculated (gas phase, Å, at the energy minimum)

39
C13H23F2N
C 0.6315 -0.5565 3.0663
H -0.3840 1.1831 3.8359
H 1.1201 1.0882 1.7795
H -1.4845 -0.1136 3.3459
C 0.3334 -0.9328 -1.2984
H 1.8718 -0.8229 4.8221
C 0.6498 -0.5284 -2.7333
H -1.1082 -0.9657 -3.9099
H 0.4898 1.0952 -0.6395
H 2.7740 -0.8142 3.3039
H 0.1253 2.3424 -2.7050
F 0.1826 -2.6220 4.1397
H -1.9157 1.5996 -0.6788
C -0.2266 0.2632 -0.5376
H -1.1251 0.5786 1.2475
H 1.3681 0.2968 -2.7071
H -0.5687 -0.2549 4.8437
C -0.6035 -0.0948 -3.4907
H -0.4116 -1.7333 -1.2750
C -0.7399 2.0467 -3.2975
H 1.1386 -1.3430 -3.2694
C -0.3422 1.0919 -4.4477
C -1.4977 0.8612 -2.6560
H 1.2282 -1.3147 -0.8046
H 2.1344 0.6962 3.9620
C -1.5570 0.6784 -1.1499
H -1.0719 1.1265 -5.2550
H 0.6597 1.1814 -4.8646
C -0.5246 0.1016 3.8165
H -2.5096 0.8430 -3.0644
F 1.3517 -2.6810 2.2953
C 1.9351 -0.3678 3.8354
C 0.7844 0.0465 1.6678
H -0.5815 -2.2209 2.3415
H -2.2791 -0.1074 -0.9080
H 1.5789 -0.4873 1.1463
C 0.3229 -2.0351 2.9158
H -1.3162 2.9353 -3.5467
N -0.4328 -0.0596 0.8739

Structure: CC(C)(CN[C@H]1CC[C@@H]2CC[C@@H]2C1)C(F)F

43
C16H20Cl2FN3O
C -0.9803 1.0796 2.2439
C 0.9189 2.8993 1.9995
C -4.2528 -4.7987 0.2429
H 1.5227 2.2283 2.6189
H -0.2020 0.5229 2.7722
Cl 1.5908 -5.0082 -1.2438
C 0.3641 -2.6193 -1.3252
C -0.5499 2.5445 2.2696
H 1.0565 3.8985 2.4135
N -0.9065 -4.5314 -0.6652
H -1.4295 -0.6583 1.1315
H -1.6983 0.0101 -1.7089
H 1.0482 -0.0061 -2.4006
H -2.2774 0.7666 0.5651
H -1.8750 0.9973 2.8631
C 1.1568 0.3962 0.2452
C 0.2194 -3.9817 -1.0576
H -0.7568 2.9058 3.2750
H 2.2425 3.6767 0.5102
H -5.1715 -5.2312 0.5530
H 1.6202 -0.4573 -0.2469
H 1.4220 2.1076 -1.8444
C -0.2933 0.5846 -0.2188
C 2.0314 1.6338 0.0072
F 1.5580 -2.1731 -1.7210
C -3.2023 -4.3239 -0.1104
H -2.8032 -1.7572 -0.6776
H -0.4083 1.6086 -0.5839
C 1.4500 2.9312 0.5667
N 2.3182 1.9166 -1.4010
C -0.7132 -1.7600 -1.1824
C -1.3067 0.4051 0.9114
O 0.0908 0.0666 -2.5833
Cl -1.6451 3.5379 1.2379
N 2.7808 0.7075 -2.0805
H 3.4509 0.2691 -1.4567
C -0.6722 -0.2638 -1.4504
H 3.3364 1.0414 -2.8603
H 2.9984 1.4528 0.4907
H 0.6610 3.2952 -0.0947
C -1.9101 -2.3566 -0.7842
C -1.9706 -3.7222 -0.5305
H 1.1871 0.1651 1.3105

Structure: C#Cc1cc([C@H](O)[C@H]2CC[C@H](Cl)CC[C@H](NN)C2)c(F)c(Cl)n1

43
C16H20Cl2FN3O
C 0.9726 -2.7090 1.3389
N 0.6714 1.7126 2.8059
H 2.5810 0.8241 2.6313
H 0.8104 2.0240 -1.3506
H 1.9625 1.6950 0.5140
C 1.8198 -1.9162 2.3255
C -0.9488 1.1113 -2.0978
H 2.2799 -0.0094 0.4006
O 1.2637 0.1324 -2.0504
F -1.4412 3.1283 -0.9961
Cl -4.0629 3.5879 -2.1831
C 1.1133 -0.6872 2.9146
C -2.6326 0.3022 -3.6118
H -0.7613 -0.6947 -3.2415
H 0.2218 1.3885 4.7115
N 0.8275 2.0068 4.1911
C 0.2193 0.5401 0.0680
C -3.0323 2.2480 -2.5038
C -0.3765 -0.8765 0.1430
C 0.6053 -2.0542 0.0144
H 2.0851 -2.6007 3.1299
H -0.4973 1.2254 0.5265
H 1.3306 -0.6439 3.9822
Cl 1.8664 -4.2324 0.9620
H 0.0632 -3.0422 1.8401
C -1.8039 2.1722 -1.8535
H -1.1248 -0.9676 -0.6451
H 0.0300 -0.7841 2.8371
C -1.3848 0.1554 -3.0086
C -3.4609 -1.5310 -5.3199
H -3.7940 -2.2702 -6.0055
H 0.8851 2.5712 2.3148
H 2.7594 -1.6330 1.8457
H 0.1409 -2.8286 -0.5958
H 1.5104 -1.7587 -0.5131
C 0.3798 1.0184 -1.3838
H -0.9386 -0.9701 1.0718
C 1.5600 0.7125 0.7835
N -3.4467 1.3399 -3.3608
C -3.0991 -0.6828 -4.5432
C 1.5398 0.6481 2.3071
H 1.7826 1.8208 4.4903
H 1.5240 0.5274 -2.8854

Structure: C#Cc1cc([C@H](O)[C@H]2CC[C@@H](Cl)CC[C@H](NN)C2)c(F)c(Cl)n1

25
C7H15O2P
C -0.1025 -2.2984 0.0674
H 2.2203 1.3649 0.4318
H -1.7652 -1.1094 2.3264
C 1.0131 0.0934 -2.4952
O 1.5217 -1.0017 -2.4246
P -0.8862 -0.6798 0.1084
H 0.3790 1.8490 -1.4853
H 0.6936 -0.0242 1.7573
C -2.1799 -0.8486 1.3529
H 2.0877 1.7601 -1.8591
H -1.0570 1.6641 1.9949
H -2.8621 -1.6343 1.0316
C -0.3239 1.7836 1.1990
H -0.8337 2.2183 0.3403
C 1.2398 1.1830 -1.4757
C 1.5609 0.6591 -0.0759
H -2.7371 0.0824 1.4296
H -0.8376 -3.0243 -0.2780
H 0.2505 -2.5873 1.0572
H 0.7275 -2.2806 -0.6356
C 0.3397 0.4525 0.8373
H 0.4295 2.4922 1.5436
H 0.3967 0.3686 -3.3636
H 2.1181 -0.2726 -0.1813
O -1.3931 -0.2100 -1.2033

Structure: C[C@H](CCC=O)P(C)(C)=O